## Bond dissociation enthalpy by substituent (computed, isolated molecules, 298.15 K, ±0.5 kcal/mol)

substituent	molecule	product	bond dissociation enthalpy (kcal/mol)
H	CC(=O)OC(=O)CN	CC([O])=O + NC[C]=O	88.6
tert-butyl	CC(C)(C)CC(=O)OC(=O)CN	CC(C)(C)CC([O])=O + NC[C]=O	88.7
ethyl	CCCC(=O)OC(=O)CN	CCCC([O])=O + NC[C]=O	89.4
dimethylphosphino	CP(C)CC(=O)OC(=O)CN	CP(C)CC([O])=O + NC[C]=O	89.5
methoxy	COCC(=O)OC(=O)CN	COCC([O])=O + NC[C]=O	91.2
methoxycarbonyl	COC(=O)CC(=O)OC(=O)CN	COC(=O)CC([O])=O + NC[C]=O	91.3